Reaction enthalpies from bond strengths (computed, isolated molecules, 298.15 K, bond dissociation enthalpies in kJ/mol, ±2 kJ/mol)

CC(=O)OCC(=O)N(C)CC(C)(C)C + chlorine, ClCl -> chloromethane, CCl + CC(=O)OCC(=O)N(C)CC(C)(C)Cl; broken C-C in CC(=O)OCC(=O)N(C)CC(C)(C)C 361, Cl-Cl in chlorine, ClCl 242; formed C-Cl in chloromethane, CCl 350, C-Cl in CC(=O)OCC(=O)N(C)CC(C)(C)Cl 358; ΔH 603 - 708 = -105 kJ/mol

CC(=O)OCC(=O)N(C)CC(C)C + hydrogen, [H][H] -> CNCC(C)C + CC(=O)OCC=O; broken N-C in CC(=O)OCC(=O)N(C)CC(C)C 383, H-H in hydrogen, [H][H] 435; formed N-H in CNCC(C)C 391, C-H in CC(=O)OCC=O 375; ΔH 818 - 766 = 52 kJ/mol

CC(=O)OCC(=O)N(C)CC1CC1 + ammonia, N -> CC(=O)OCN + CN(C=O)CC1CC1; broken C-C in CC(=O)OCC(=O)N(C)CC1CC1 347, N-H in ammonia, N 449; formed C-N in CC(=O)OCN 378, C-H in CN(C=O)CC1CC1 394; ΔH 796 - 772 = 24 kJ/mol